**Tautomers (computed, gas phase, 298.15 K, ±2 kJ/mol)**

| tautomer A | tautomer B | ΔH (A to B) (kJ/mol) | ΔG (A to B) (kJ/mol) |
| --- | --- | --- | --- |
| CC(=O)NNC1OCCC1Cl | CC(O)=NNC1OCCC1Cl | 29 | 33 |
| CC(=O)NNC1OCCC1Cl | C=C(O)NNC1OCCC1Cl | 92 | 99 |
| COC(=O)CSSCC(C)(C)C | COC(O)=CSSCC(C)(C)C | 87 | 87 |
| C=C(C)CC(=O)CC(O)C1CC1 | CC(C)=CC(=O)CC(O)C1CC1 | -14 | -16 |
| C=C(C)CC(=O)CC(O)C1CC1 | C=C(C)CC(O)=CC(O)C1CC1 | 46 | 47 |
| C=C(C)CC(=O)CC(O)C1CC1 | C=C(C)C=C(O)CC(O)C1CC1 | 38 | 41 |
| C=C(C)CC(=O)CC(O)C1CC1 | CC(C)=CC(O)=CC(O)C1CC1 | 31 | 32 |
| CCc1cc(CN)nc(NC(C)=O)c1 | C=C(O)N=c1cc(CC)cc(CN)[nH]1 | 141 | 145 |
| CCc1cc(CN)nc(NC(C)=O)c1 | CCc1cc(CN)nc(N=C(C)O)c1 | 26 | 30 |
| CCc1cc(CN)nc(NC(C)=O)c1 | CCc1cc(CN)[nH]c(=NC(C)=O)c1 | 33 | 35 |
| CCc1cc(CN)nc(NC(C)=O)c1 | CC=C1C=C(CN)NC(N=C(C)O)=C1 | 136 | 137 |